**Heats of reaction (calculated, isolated molecules, 298.15 K, ±0.7 kcal/mol)**

| reaction | heat of reaction (kcal/mol) | Gibbs energy of reaction (kcal/mol) |
| --- | --- | --- |
| CN(C)CSCc1ccccc1 + ClCl -> CN(CCl)CSCc1ccccc1 + Cl | -34.2 | -33.7 |
| CN(C)CSCc1ccccc1 + O[N+](=O)[O-] -> CN(C)CSCc1cccc([N+](=O)[O-])c1 + O | -31.4 | -29.6 |
| CN(C)CSCc1ccccc1 + C -> CSCN(C)C + Cc1ccccc1 | 5.2 | 1.7 |
| CN(C)CSCc1ccccc1 + O[N+](=O)[O-] -> CN(C)CSCc1ccccc1[N+](=O)[O-] + O | -28.6 | -26.2 |
| COC(=O)CSCBr + ClCl -> O=C(CSCBr)OCCl + Cl | -28.1 | -27.2 |
| COC(=O)CSCBr + N -> COC(=O)CSCN + Br | 1.8 | 2.4 |
| COC(=O)CSCBr + Cl -> COC(=O)CSCCl + Br | 2.5 | 2.3 |
| COC(=O)CSCBr + C -> COC(C)=O + CSCBr | 1.2 | -2.1 |